# Computed geometry (gas phase, Å, at the energy minimum)

24
C7H10BClN2O3
H 3.9291 1.9927 -0.9210
N -0.9887 1.3289 2.2330
C 1.7594 -0.5065 0.0093
O -1.5520 -1.9856 -1.7740
N -0.1035 0.6804 1.4620
H 1.5493 1.6043 -0.2854
B -2.3830 -1.4044 -0.8791
C 2.1675 0.7905 -0.6525
O -3.7235 -1.6251 -0.9488
Cl 1.8337 0.6793 -2.4138
H 3.8250 1.1780 0.6454
C 3.6359 1.0726 -0.4231
H -3.8435 0.0925 0.9551
H 4.2472 0.2595 -0.8127
C -2.7786 0.2336 1.0762
O 0.3821 -0.8228 -0.1964
H -3.9486 -2.2083 -1.6766
H -2.9356 1.6589 2.7065
C -0.5383 -0.1598 0.5454
H 1.9669 -0.4430 1.0760
H 2.3044 -1.3376 -0.4324
H -0.6342 -1.7442 -1.6091
C -2.2786 1.1069 2.0499
C -1.8924 -0.4409 0.2660

Structure: C[C@@H](Cl)COc1nnccc1B(O)O

41
C11H20ClF2N5OS
C 0.2561 0.3834 2.9963
C 0.1373 -2.2644 0.3297
H -2.8604 1.3564 -0.5771
C 0.6759 1.0212 -2.3749
N -1.0406 2.3297 0.0001
Cl -0.9105 -3.4031 1.2881
H -1.9239 2.0723 -1.9080
C -1.8504 1.5652 -0.9471
C -0.7048 1.3206 0.9860
H 0.9566 0.5051 3.8227
N 1.4256 2.1934 1.8840
H -0.3455 -2.2366 -0.6345
N 0.0560 -0.9547 0.9199
H 0.6074 -1.7186 2.7197
H 1.4418 -3.8308 -0.3095
C 0.7321 -0.7927 2.1600
H -1.6250 0.8558 1.3830
C -1.1424 0.1944 -1.0641
N 0.0458 -1.2630 -2.8131
H 1.3982 0.8180 -3.1610
F 2.1235 -0.6518 1.9734
H -1.7088 -2.1858 -2.3805
C 1.5168 -2.8811 0.2153
H -1.5442 3.1093 0.4015
H -0.4648 2.4120 2.8074
S 1.4701 0.7598 -0.7611
O 1.2843 3.4967 1.3150
C -0.0925 0.2234 0.1027
H 1.3357 3.2975 0.3722
C -0.4793 0.0343 -2.4417
H 0.7809 -1.5442 -2.1789
H -1.1629 -2.3775 -3.9140
H 2.1663 -2.2017 -0.3368
N -0.8820 -2.3348 -2.9446
H -0.7119 0.1168 3.4215
H 0.3299 2.0499 -2.4482
H -1.2032 0.3260 -3.2074
H 1.9393 2.3629 2.7407
F -2.0918 -0.7994 -0.8429
C 0.1067 1.6870 2.2122
H 1.9585 -3.0508 1.1939

Structure: C[C@@H](Cl)N1[C@@H](F)C[C@@H](NO)[C@H]2NC[C@@]3(F)[C@H](NN)CS[C@]213